Acidities of CC(=O)Oc1ccc(C(C)(C)C)cc1 (computed, isolated molecules, 298.15 K, ±2 kJ/mol)

ion formed,atom,deprotonation enthalpy (kJ/mol)
[CH2-]C(=O)Oc1ccc(C(C)(C)C)cc1,C,1517